Geometry and vibrations of c1cnnc(/N=N/[C@H]2CC[C@H]3[C@@H]4C[C@@H]4CCN[C@H]3C2)c1, C15H21N5, computed (isolated molecules, Å, at the energy minimum):

Vibrational wavenumbers, cm⁻¹: 16, 33, 37, 85, 96, 135, 162, 177, 194, 228, 243, 268, 288, 342, 348, 377, 380, 392, 425, 436, 464, 518, 553, 575, 601, 617, 632, 646, 703, 744, 761, 791, 798, 816, 829, 834, 848, 870, 914, 925, 926, 960, 963, 971, 973, 1010, 1012, 1027, 1042, 1056, 1063, 1067, 1072, 1089, 1109, 1112, 1121, 1128, 1137, 1145, 1176, 1184, 1196, 1204, 1208, 1223, 1248, 1256, 1268, 1271, 1287, 1313, 1318, 1331, 1336, 1340, 1363, 1378, 1383, 1388, 1390, 1404, 1416, 1426, 1452, 1458, 1489, 1489, 1492, 1501, 1508, 1512, 1527, 1580, 1606, 1617, 3000, 3019, 3022, 3032, 3036, 3040, 3047, 3058, 3074, 3075, 3088, 3092, 3097, 3132, 3144, 3154, 3194, 3210, 3226, 3228, 3520
Zero-point energy: 221.7 kcal/mol
Entropy at 298.15 K (vibrations below 60 cm^-1 counted as 60): 545.5 J/(mol K)
Rotational constants (GHz): 1.039, 0.127, 0.123

41
c1cnnc(/N=N/[C@H]2CC[C@H]3[C@@H]4C[C@@H]4CCN[C@H]3C2)c1 C15H21N5
C -1.6679 0.3958 0.3759
C 3.6132 -2.0998 -4.5390
H -1.1396 -0.0539 -1.6523
N 1.1322 -1.4666 -1.3840
C -1.0845 2.9436 2.2244
H -2.8781 2.1175 3.0272
C -0.2756 2.3599 3.3537
H -4.0179 1.6493 1.0699
C -2.5900 2.8055 2.2330
N -2.2746 1.6530 -0.0489
H -0.5745 -2.1151 -0.3613
C 2.1044 -2.8038 -2.8775
H 0.0998 0.8332 -0.7736
C 0.1064 -1.2588 -0.3622
H 0.6355 1.8043 1.4267
H 2.3481 -0.7376 -3.4292
H -0.9198 -1.7039 2.1325
H -2.4548 -0.3675 0.3707
C -3.1779 2.3196 0.8778
H -3.5851 3.1750 0.3385
H 4.1019 -1.3639 -5.1603
C 0.7989 -1.1459 0.9896
C -0.2722 1.6914 2.0068
C -0.2355 -0.8529 2.0681
H -1.8732 0.4141 2.5054
N 3.3529 -4.4110 -3.9346
H 0.2496 -0.7633 3.0416
C 2.6643 -1.7532 -3.6084
H -0.6949 3.8499 1.7785
H 1.3271 -2.0747 1.2080
H 0.6173 2.8785 3.6681
C -1.0476 0.4146 1.7916
C 3.9276 -3.4545 -4.6566
N 1.0902 -2.6050 -1.8832
H -0.8232 1.8734 4.1499
H -1.5342 2.2950 -0.3019
H -3.0435 3.7635 2.4928
C -0.6369 0.0271 -0.6880
N 2.4189 -4.0805 -3.0434
H 1.5468 -0.3507 0.9388
H 4.6663 -3.8016 -5.3651